**Calculated bond dissociation enthalpy by substituent (isolated molecules, 298.15 K, ±0.6 kcal/mol)**

{"substituent": "tert-butyl", "molecule": "CC(C)(C)c1cccc(NCS(C)(=O)=O)c1", "product": "CC(C)(C)c1cccc([N]CS(C)(=O)=O)c1 + [H]", "bond_dissociation_enthalpy_kcal_per_mol": 88.5}
{"substituent": "hydroxymethyl", "molecule": "CS(=O)(=O)CNc1cccc(CO)c1", "product": "CS(=O)(=O)C[N]c1cccc(CO)c1 + [H]", "bond_dissociation_enthalpy_kcal_per_mol": 88.6}
{"substituent": "ethynyl", "molecule": "C#Cc1cccc(NCS(C)(=O)=O)c1", "product": "C#Cc1cccc([N]CS(C)(=O)=O)c1 + [H]", "bond_dissociation_enthalpy_kcal_per_mol": 89.6}
{"substituent": "fluoro", "molecule": "CS(=O)(=O)CNc1cccc(F)c1", "product": "CS(=O)(=O)C[N]c1cccc(F)c1 + [H]", "bond_dissociation_enthalpy_kcal_per_mol": 89.6}
{"substituent": "cyano", "molecule": "CS(=O)(=O)CNc1cccc(C#N)c1", "product": "CS(=O)(=O)C[N]c1cccc(C#N)c1 + [H]", "bond_dissociation_enthalpy_kcal_per_mol": 90.0}